Relaxed molecules: calculated positions (Å); atoms in the order of the SMILES, hydrogens last

CN(C)CN(C=O)COC(F)(F)F:

C1: at (-1.294, -2.103, 1.016)
N2: at (-0.950, -1.139, -0.016)
C3: at (-1.378, -1.619, -1.322)
C4: at (0.473, -0.874, -0.004)
N5: at (0.771, 0.339, -0.742)
C6: at (1.506, 0.312, -1.895)
O7: at (1.918, -0.690, -2.431)
C8: at (0.357, 1.566, -0.181)
O9: at (1.298, 1.929, 0.863)
C10: at (0.804, 2.740, 1.806)
F11: at (1.779, 3.067, 2.633)
F12: at (0.287, 3.863, 1.291)
F13: at (-0.173, 2.165, 2.517)
H14: at (-2.371, -2.251, 1.021)
H15: at (-0.813, -3.079, 0.859)
H16: at (-0.994, -1.722, 1.991)
H17: at (-0.922, -2.585, -1.575)
H18: at (-2.461, -1.728, -1.328)
H19: at (-1.099, -0.901, -2.091)
H20: at (0.791, -0.739, 1.030)
H21: at (1.067, -1.673, -0.461)
H22: at (1.674, 1.319, -2.302)
H23: at (-0.634, 1.454, 0.254)
H24: at (0.365, 2.349, -0.935)

Bonds of each atom but hydrogen, with their lengths:
C1: N2 1.453, H14 1.087, H15 1.099, H16 1.089
N2: C1 1.453, C3 1.456, C4 1.448
C3: N2 1.456, H17 1.098, H18 1.088, H19 1.088
C4: N2 1.448, N5 1.451, H20 1.090, H21 1.095
N5: C4 1.451, C6 1.368, C8 1.411
C6: N5 1.368, O7 1.209, H22 1.099
O7: C6 1.209
C8: N5 1.411, O9 1.452, H23 1.088, H24 1.087
O9: C8 1.452, C10 1.338
C10: O9 1.338, F11 1.320, F12 1.339, F13 1.338
F11: C10 1.320
F12: C10 1.339
F13: C10 1.338

Angles: C1–N2–C3 110°, C1–N2–C4 110°, C3–N2–C4 111°, N2–C4–N5 111°, C4–N5–C6 122°, C4–N5–C8 118°, C6–N5–C8 121°, N5–C6–O7 125°, N5–C8–O9 108°, C8–O9–C10 115°, O9–C10–F11 109°, O9–C10–F12 112°, O9–C10–F13 113°, F11–C10–F12 109°, F11–C10–F13 108°, F12–C10–F13 106°

O=CBCc1ccc(F)cc1:

O1: at (-1.204, -2.872, -0.543)
C2: at (-0.071, -2.669, -0.948)
B3: at (0.395, -1.259, -1.558)
C4: at (-0.647, -0.137, -1.767)
C5: at (-0.293, 0.439, -0.404)
C6: at (-0.950, 0.007, 0.753)
C7: at (-0.616, 0.523, 1.998)
C8: at (0.401, 1.457, 2.076)
F9: at (0.731, 1.957, 3.276)
C10: at (1.098, 1.888, 0.961)
C11: at (0.751, 1.365, -0.276)
H12: at (0.649, -3.509, -0.916)
H13: at (1.551, -1.077, -1.783)
H14: at (-1.683, -0.462, -1.791)
H15: at (-0.437, 0.585, -2.550)
H16: at (-1.726, -0.741, 0.670)
H17: at (-1.125, 0.208, 2.896)
H18: at (1.892, 2.612, 1.069)
H19: at (1.283, 1.687, -1.160)

Bonds of each atom but hydrogen, with their lengths:
O1: C2 1.220
C2: O1 1.220, B3 1.605, H12 1.107
B3: C2 1.605, C4 1.545, H13 1.192
C4: B3 1.545, C5 1.521, H14 1.086, H15 1.086
C5: C4 1.521, C6 1.399, C11 1.401
C6: C5 1.399, C7 1.388, H16 1.081
C7: C6 1.388, C8 1.383, H17 1.079
C8: C7 1.383, F9 1.341, C10 1.384
F9: C8 1.341
C10: C8 1.384, C11 1.387, H18 1.080
C11: C5 1.401, C10 1.387, H19 1.081

Angles: O1–C2–B3 123°, C2–B3–C4 120°, B3–C4–C5 90°, C4–C5–C6 121°, C4–C5–C11 120°, C6–C5–C11 119°, C5–C6–C7 121°, C6–C7–C8 119°, C7–C8–F9 119°, C7–C8–C10 122°, F9–C8–C10 119°, C8–C10–C11 118°, C5–C11–C10 121°